**Geometry, computed (gas phase, Å, at the energy minimum)**

20
C6H6F3NO4
H 3.3105 0.4239 0.2935
C 0.0315 0.6498 -0.1201
H -1.8724 2.0489 0.9963
O 1.6440 2.4693 0.2347
H 0.4206 -0.6707 -1.7874
C -1.1099 1.6577 1.6734
H -0.3492 2.4201 1.8392
O -0.5460 0.4648 1.1410
C -1.5304 -1.9891 -1.0176
C 0.3877 -0.7246 -0.6963
F -2.2880 -0.8887 -1.1071
H -0.6061 1.2479 -0.7739
O -0.4287 -1.7915 -0.2744
F -2.2371 -2.9468 -0.4614
H -1.5677 1.3791 2.6163
C 1.8214 -0.9719 -0.2284
C 1.4088 1.3029 0.0566
O 2.4045 -2.0154 -0.1687
F -1.2353 -2.3466 -2.2716
N 2.3417 0.2809 0.0559

Structure: CO[C@H]1C(=O)NC(=O)[C@H]1OC(F)(F)F